# Conformers of O=C(O)CC[C@@H](C(=O)O)c1ccco1 (computed, gas phase, atoms numbered as in the SMILES, hydrogens last, machine-learned potential, ±0.4 kJ/mol)

conformer: shape, relative energy (kJ/mol)
- 1: O1-C2-O3-H15 0°; O1-C2-C4-C5 1°; C2-C4-C5-C6 67°; C4-C5-C6-C7 65°; C5-C6-C7-O8 11°, 0.0
- 2: O1-C2-O3-H15 -1°; O1-C2-C4-C5 15°; C2-C4-C5-C6 84°; C4-C5-C6-C7 -59°; C5-C6-C7-O8 86°, 1.6
- 3: O1-C2-O3-H15 1°; O1-C2-C4-C5 8°; C2-C4-C5-C6 68°; C4-C5-C6-C7 63°; C5-C6-C7-O8 30°, 3.0
- 4: O1-C2-O3-H15 0°; O1-C2-C4-C5 0°; C2-C4-C5-C6 -179°; C4-C5-C6-C7 179°; C5-C6-C7-O8 79°, 6.0